# Calculated conformers (isolated molecules, atoms numbered as in the SMILES, hydrogens last, ±0.4 kJ/mol)

## N[C@@]12CCN[C@@H]1C[C@@H](F)[C@H](NC(=O)c1cccnn1)CS2

| conformer | shape | relative energy (kJ/mol) |
| --- | --- | --- |
| 1 | H22-N1-C2-C3 -67°; C8-C10-N11-C12 84°; C10-N11-C12-O13 1°; N11-C12-C14-C15 -177° | 0.0 |
| 2 | H22-N1-C2-C3 -174°; C8-C10-N11-C12 165°; C10-N11-C12-O13 5°; N11-C12-C14-C15 -179° | 1.9 |
| 3 | H22-N1-C2-C3 62°; C8-C10-N11-C12 160°; C10-N11-C12-O13 2°; N11-C12-C14-C15 -179° | 6.7 |
| 4 | H22-N1-C2-C3 61°; C8-C10-N11-C12 161°; C10-N11-C12-O13 3°; N11-C12-C14-C15 -179° | 7.1 |
| 5 | H22-N1-C2-C3 -174°; C8-C10-N11-C12 163°; C10-N11-C12-O13 6°; N11-C12-C14-C15 -178° | 12.4 |

## N[C@@]12CCN[C@@H]1C[C@H](F)[C@H](NC(=O)c1cccnn1)CS2

| conformer | shape | relative energy (kJ/mol) |
| --- | --- | --- |
| 1 | H22-N1-C2-C3 58°; C8-C10-N11-C12 112°; C10-N11-C12-O13 0°; N11-C12-C14-C15 179° | 0.0 |
| 2 | H22-N1-C2-C3 63°; C8-C10-N11-C12 152°; C10-N11-C12-O13 -3°; N11-C12-C14-C15 178° | 9.0 |
| 3 | H22-N1-C2-C3 57°; C8-C10-N11-C12 84°; C10-N11-C12-O13 3°; N11-C12-C14-C15 -179° | 11.5 |
| 4 | H22-N1-C2-C3 64°; C8-C10-N11-C12 86°; C10-N11-C12-O13 4°; N11-C12-C14-C15 -179° | 13.3 |
| 5 | H22-N1-C2-C3 64°; C8-C10-N11-C12 153°; C10-N11-C12-O13 -5°; N11-C12-C14-C15 178° | 16.0 |

## C#C/C(=N/O)Sc1nc(OCC#CBr)no1

| conformer | shape | relative energy (kJ/mol) |
| --- | --- | --- |
| 1 | C3-N4-O5-H18 -178°; C2-C3-S6-C7 -134°; C3-S6-C7-N8 -152°; N8-C9-O10-C11 176°; C9-O10-C11-C12 -75° | 0.0 |
| 2 | C3-N4-O5-H18 179°; C2-C3-S6-C7 132°; C3-S6-C7-N8 154°; N8-C9-O10-C11 180°; C9-O10-C11-C12 -179° | 0.2 |
| 3 | C3-N4-O5-H18 179°; C2-C3-S6-C7 133°; C3-S6-C7-N8 154°; N8-C9-O10-C11 179°; C9-O10-C11-C12 -75° | 0.5 |
| 4 | C3-N4-O5-H18 178°; C2-C3-S6-C7 122°; C3-S6-C7-N8 -18°; N8-C9-O10-C11 -180°; C9-O10-C11-C12 -178° | 2.1 |

## CC(=O)[C@@H]1CCC[C@@H](O[C@@H]([C@@H]2C[C@H]([N+](=O)[O-])CCN2)P(C)C)C1

| conformer | shape | relative energy (kJ/mol) |
| --- | --- | --- |
| 1 | C1-C2-C4-C5 169°; C7-C8-O9-C10 -77°; C8-O9-C10-C11 -45°; O9-C10-C11-C12 85°; C12-C13-N14-O15 -51°; C2 on C4 axial; O9 on C8 equatorial; C10 on C11 equatorial; N14 on C13 equatorial | 0.0 |
| 2 | C1-C2-C4-C5 -69°; C7-C8-O9-C10 -158°; C8-O9-C10-C11 87°; O9-C10-C11-C12 -154°; C12-C13-N14-O15 -47° | 3.1 |
| 3 | C1-C2-C4-C5 -58°; C7-C8-O9-C10 -149°; C8-O9-C10-C11 99°; O9-C10-C11-C12 63°; C12-C13-N14-O15 -22°; hydrogen bond N19-H···O15 2.27 Å | 21.7 |
| 4 | C1-C2-C4-C5 49°; C7-C8-O9-C10 -80°; C8-O9-C10-C11 123°; O9-C10-C11-C12 40°; C12-C13-N14-O15 124° | 23.5 |
| 5 | C1-C2-C4-C5 52°; C7-C8-O9-C10 -71°; C8-O9-C10-C11 148°; O9-C10-C11-C12 -40°; C12-C13-N14-O15 131° | 23.9 |